Bonds broken and formed, computed (isolated molecules, 298.15 K, bond dissociation enthalpies in kcal/mol, machine-learned potential, ±0.5 kcal/mol)

O=C1CCCC1F + hydrogen sulfide (S) → O=C1CCCC1S + hydrogen fluoride (F); broken C-F in O=C1CCCC1F 101.3, S-H in hydrogen sulfide (S) 90.9; formed C-S in O=C1CCCC1S 66.4, F-H in hydrogen fluoride (F) 136.3; ΔH 192.2 - 202.7 = -10.5 kcal/mol